Tautomeric equilibria, computed (gas phase, 298.15 K, machine-learned potential, ±0.7 kcal/mol)

tautomer A,tautomer B,ΔH (A to B) (kcal/mol),ΔG (A to B) (kcal/mol),B at equilibrium (%)
O=C(O)CNS(=O)(=O)c1cccc(C(=O)O)c1,O=C(O)c1cccc(S(=O)(=O)NC=C(O)O)c1,19.5,19.9,<1
O=C(O)CNS(=O)(=O)c1cccc(C(F)(F)F)c1,O=S(=O)(NC=C(O)O)c1cccc(C(F)(F)F)c1,19.7,20.1,<1
O=C(O)CNS(=O)(=O)c1cccc(C2CC2)c1,O=S(=O)(NC=C(O)O)c1cccc(C2CC2)c1,23.9,24.2,<1
O=C(O)CNS(=O)(=O)c1cccc(CO)c1,O=S(=O)(NC=C(O)O)c1cccc(CO)c1,21.0,19.4,<1
O=C(O)CNS(=O)(=O)c1cccc(Cl)c1,O=S(=O)(NC=C(O)O)c1cccc(Cl)c1,18.0,18.5,<1
O=C(O)CNS(=O)(=O)c1cccc(S)c1,O=C(O)CNS(=O)(=O)C1=CC=CC(=S)C1,22.5,22.4,<1
O=C(O)CNS(=O)(=O)c1cccc(S)c1,O=S(=O)(NC=C(O)O)C1=CC=CC(=S)C1,42.8,42.6,<1
O=C(O)CNS(=O)(=O)c1cccc(S)c1,O=S(=O)(NC=C(O)O)c1cccc(S)c1,18.4,18.4,<1